**Conformers, calculated (gas phase, atoms numbered as in the SMILES, hydrogens last, machine-learned potential, ±0.4 kJ/mol)**

C#C[SiH2]OCOC(C)=O

conformer  shape                                                                      ΔE (kJ/mol)
1          C2-Si3-O4-C5 -83°; Si3-O4-C5-O6 -130°; O4-C5-O6-C7 77°; C5-O6-C7-C8 -175°  0.00
2          C2-Si3-O4-C5 40°; Si3-O4-C5-O6 54°; O4-C5-O6-C7 -176°; C5-O6-C7-C8 178°    0.53
3          C2-Si3-O4-C5 37°; Si3-O4-C5-O6 -149°; O4-C5-O6-C7 81°; C5-O6-C7-C8 -175°   3.85
4          C2-Si3-O4-C5 -84°; Si3-O4-C5-O6 60°; O4-C5-O6-C7 -179°; C5-O6-C7-C8 179°   4.34
5          C2-Si3-O4-C5 86°; Si3-O4-C5-O6 -65°; O4-C5-O6-C7 177°; C5-O6-C7-C8 180°    4.38

CC(=O)C(=O)CCC(=O)c1ccc(Cl)cc1

conformer  shape                                                                                     ΔE (kJ/mol)
1          C1-C2-C4-O5 25°; C2-C4-C6-C7 132°; C4-C6-C7-C8 -59°; C6-C7-C8-O9 8°; C7-C8-C10-C11 178°   0.00
2          C1-C2-C4-O5 -21°; C2-C4-C6-C7 -134°; C4-C6-C7-C8 60°; C6-C7-C8-O9 -8°; C7-C8-C10-C11 4°   0.02
3          C1-C2-C4-O5 29°; C2-C4-C6-C7 36°; C4-C6-C7-C8 46°; C6-C7-C8-O9 -12°; C7-C8-C10-C11 5°     3.22
4          C1-C2-C4-O5 -1°; C2-C4-C6-C7 179°; C4-C6-C7-C8 -178°; C6-C7-C8-O9 2°; C7-C8-C10-C11 179°  6.76

CC(=O)OCc1cccc(-c2ccc(C)cc2)c1

conformer  shape                                                                      ΔE (kJ/mol)
1          C1-C2-O4-C5 -177°; C2-O4-C5-C6 83°; O4-C5-C6-C7 83°; C9-C10-C11-C12 -143°  0.00
2          C1-C2-O4-C5 177°; C2-O4-C5-C6 -85°; O4-C5-C6-C7 99°; C9-C10-C11-C12 37°    1.32
3          C1-C2-O4-C5 177°; C2-O4-C5-C6 -83°; O4-C5-C6-C7 102°; C9-C10-C11-C12 142°  1.67
4          C1-C2-O4-C5 -175°; C2-O4-C5-C6 87°; O4-C5-C6-C7 84°; C9-C10-C11-C12 143°   1.73
5          C1-C2-O4-C5 179°; C2-O4-C5-C6 176°; O4-C5-C6-C7 -11°; C9-C10-C11-C12 38°   5.87

C=C[C@@H](OC/C=C/COC)[N+](=O)[O-]

conformer  shape                                                                                      ΔE (kJ/mol)
1          C1-C2-C3-O4 5°; C2-C3-O4-C5 -165°; C3-O4-C5-C6 71°; O4-C5-C6-C7 -117°; C6-C7-C8-O9 -121°   0.00
2          C1-C2-C3-O4 4°; C2-C3-O4-C5 -156°; C3-O4-C5-C6 -65°; O4-C5-C6-C7 111°; C6-C7-C8-O9 -5°     1.23
3          C1-C2-C3-O4 140°; C2-C3-O4-C5 -173°; C3-O4-C5-C6 68°; O4-C5-C6-C7 -117°; C6-C7-C8-O9 126°  2.59
4          C1-C2-C3-O4 137°; C2-C3-O4-C5 -167°; C3-O4-C5-C6 80°; O4-C5-C6-C7 9°; C6-C7-C8-O9 1°       2.82
5          C1-C2-C3-O4 137°; C2-C3-O4-C5 -173°; C3-O4-C5-C6 176°; O4-C5-C6-C7 3°; C6-C7-C8-O9 2°      3.56